Enthalpies of homolysis (computed, gas phase, 298.15 K, some bonds left out, machine-learned potential, ±2 kJ/mol):

**C=Cc1ccc(S)[nH]1**

bond	radicals formed	enthalpy of homolysis (kJ/mol)
C-C	vinyl radical, [CH]=C + Sc1cc[c][nH]1	521.8
C-H	C=Cc1c[c]c(S)[nH]1 + hydrogen atom, [H]	502.3
C-H	C=Cc1[c]cc(S)[nH]1 + hydrogen atom, [H]	499.2
C-H	[CH]=Cc1ccc(S)[nH]1 + hydrogen atom, [H]	470.9
C-H	C=[C]c1ccc(S)[nH]1 + hydrogen atom, [H]	434.7
C-S	C=Cc1cc[c][nH]1 + sulfanyl radical, [SH]	399.5
N-H	C=CC1=CC=C(S)[N]1 + hydrogen atom, [H]	347.2
S-H	C=Cc1ccc([S])[nH]1 + hydrogen atom, [H]	289.6

**O=C1CCCCC1S**

bond	radicals formed	enthalpy of homolysis (kJ/mol)
C-H	O=C1CC[CH]CC1S + hydrogen atom, [H]	416.1
C-H	O=C1C[CH]CCC1S + hydrogen atom, [H]	413.9
C-H	O=C1CCC[CH]C1S + hydrogen atom, [H]	409.4
C-H	O=C1[CH]CCCC1S + hydrogen atom, [H]	383.6
S-H	O=C1CCCCC1[S] + hydrogen atom, [H]	366.9
C-H	O=C1CCCC[C]1S + hydrogen atom, [H]	333.3
C-S	O=C1[CH]CCCC1 + sulfanyl radical, [SH]	276.1

**OC1CCC=C1C1CCC1**

bond	radicals formed	enthalpy of homolysis (kJ/mol)
C-H	OC1CC[C]=C1C1CCC1 + hydrogen atom, [H]	474.4
C-C	OC1[C]=CCC1 + [CH]1CCC1	448.4
O-H	[O]C1CCC=C1C1CCC1 + hydrogen atom, [H]	439.7
C-H	OC1CCC=C1C1[CH]CC1 + hydrogen atom, [H]	423.7
C-H	OC1CCC=C1C1C[CH]C1 + hydrogen atom, [H]	419.8
C-H	OC1[CH]CC=C1C1CCC1 + hydrogen atom, [H]	406.7
C-H	OC1CCC=C1[C]1CCC1 + hydrogen atom, [H]	356.6
C-H	OC1C[CH]C=C1C1CCC1 + hydrogen atom, [H]	355.4
C-H	O[C]1CCC=C1C1CCC1 + hydrogen atom, [H]	346.2
C-O	hydroxyl radical, [OH] + [CH]1CCC=C1C1CCC1	343.3

**CC(=O)COC(=O)C(N)N(C)C**

bond	radicals formed	enthalpy of homolysis (kJ/mol)
N-H	CC(=O)COC(=O)C([NH])N(C)C + hydrogen atom, [H]	430.4
C-O	CC(=O)C[O] + CN(C)C(N)[C]=O	409.4
C-H	[CH2]C(=O)COC(=O)C(N)N(C)C + hydrogen atom, [H]	398.0
C-H	[CH2]N(C)C(N)C(=O)OCC(C)=O + hydrogen atom, [H]	387.1
C-H	CC(=O)[CH]OC(=O)C(N)N(C)C + hydrogen atom, [H]	377.5
C-C	CC(=O)CO[C]=O + CN(C)[CH]N	358.3
C-C	methyl radical, [CH3] + CN(C)C(N)C(=O)OC[C]=O	352.7
C-C	acetyl radical, C[C]=O + [CH2]OC(=O)C(N)N(C)C	339.5
C-H	CC(=O)COC(=O)[C](N)N(C)C + hydrogen atom, [H]	332.9
C-N	C[N]C(N)C(=O)OCC(C)=O + methyl radical, [CH3]	327.7
C-N	CC(=O)COC(=O)[CH]N(C)C + amino radical, [NH2]	288.7
C-N	CC(=O)COC(=O)[CH]N + C[N]C	254.3

**CC(C)COc1cccc(-c2ccccc2)c1**

bond	radicals formed	enthalpy of homolysis (kJ/mol)
C-C	CC(C)COc1c[c]ccc1 + phenyl radical, [c]1ccccc1	492.9
C-H	CC(C)COc1cc[c]c(-c2ccccc2)c1 + hydrogen atom, [H]	475.1
C-H	CC(C)COc1[c]ccc(-c2ccccc2)c1 + hydrogen atom, [H]	472.9
C-H	CC(C)COc1cccc(-c2cc[c]cc2)c1 + hydrogen atom, [H]	472.6
C-H	CC(C)COc1cccc(-c2c[c]ccc2)c1 + hydrogen atom, [H]	470.9
C-H	CC(C)COc1[c]c(-c2ccccc2)ccc1 + hydrogen atom, [H]	470.7
C-H	CC(C)COc1c[c]cc(-c2ccccc2)c1 + hydrogen atom, [H]	470.5
C-H	CC(C)COc1cccc(-c2[c]cccc2)c1 + hydrogen atom, [H]	470.2
C-O	CC(C)C[O] + [c]1cccc(-c2ccccc2)c1	426.9
C-H	[CH2]C(C)COc1cccc(-c2ccccc2)c1 + hydrogen atom, [H]	426.4
C-H	C[C](C)COc1cccc(-c2ccccc2)c1 + hydrogen atom, [H]	409.7
C-H	CC(C)[CH]Oc1cccc(-c2ccccc2)c1 + hydrogen atom, [H]	404.3
C-C	methyl radical, [CH3] + C[CH]COc1cccc(-c2ccccc2)c1	376.5
C-C	isopropyl radical, C[CH]C + [CH2]Oc1cccc(-c2ccccc2)c1	364.6
C-O	[CH2]C(C)C + [O]c1cccc(-c2ccccc2)c1	285.9

**CSC1CN(NC(C)=O)CCO1**

bond	radicals formed	enthalpy of homolysis (kJ/mol)
C-H	[CH2]C(=O)NN1CCOC(SC)C1 + hydrogen atom, [H]	411.5
C-H	CSC1CN(NC(C)=O)C[CH]O1 + hydrogen atom, [H]	409.9
C-H	CSC1CN(NC(C)=O)[CH]CO1 + hydrogen atom, [H]	401.4
C-H	[CH2]SC1CN(NC(C)=O)CCO1 + hydrogen atom, [H]	398.1
C-H	CSC1[CH]N(NC(C)=O)CCO1 + hydrogen atom, [H]	393.0
C-H	CS[C]1CN(NC(C)=O)CCO1 + hydrogen atom, [H]	386.4
C-C	CSC1CN(N[C]=O)CCO1 + methyl radical, [CH3]	364.5
N-H	CSC1CN([N]C(C)=O)CCO1 + hydrogen atom, [H]	354.5
C-N	CSC1CN([NH])CCO1 + acetyl radical, C[C]=O	317.6
C-S	methyl radical, [CH3] + CC(=O)NN1CCOC([S])C1	308.8
C-S	C[S] + CC(=O)NN1C[CH]OCC1	301.5
N-N	CSC1C[N]CCO1 + CC([NH])=O	297.7